Computed conformers (gas phase, atoms numbered as in the SMILES, hydrogens last, from a machine-learned potential, ±0.004 eV)

CC(=O)N(C(=O)O)c1ccc(Cl)cc1:

| conformer | shape | ΔE (eV) |
| --- | --- | --- |
| 1 | C1-C2-N4-C5 -179°; C2-N4-C5-O6 179°; N4-C5-O7-H18 0°; C2-N4-C8-C9 87°; hydrogen bond O7-H···O3 1.62 Å | 0.000 |
| 2 | C1-C2-N4-C5 2°; C2-N4-C5-O6 -180°; N4-C5-O7-H18 -180°; C2-N4-C8-C9 -84° | 0.282 |
| 3 | C1-C2-N4-C5 -1°; C2-N4-C5-O6 -2°; N4-C5-O7-H18 0°; C2-N4-C8-C9 -84° | 0.310 |

NS(=O)(=O)/C(=C/c1nncs1)NC[C@@H]1CCCCc2occc2O1:

| conformer | shape | ΔE (eV) |
| --- | --- | --- |
| 1 | H25-N1-S2-O3 -47°; N1-S2-C5-C6 -113°; C5-C6-C7-N8 -11°; S2-C5-N12-C13 48°; C5-N12-C13-C14 59°; hydrogen bond N12-H···N8 1.93 Å | 0.000 |
| 2 | H25-N1-S2-O3 145°; N1-S2-C5-C6 121°; C5-C6-C7-N8 3°; S2-C5-N12-C13 -21°; C5-N12-C13-C14 -80°; hydrogen bond N12-H···N8 1.91 Å | 0.034 |
| 3 | H25-N1-S2-O3 179°; N1-S2-C5-C6 109°; C5-C6-C7-N8 5°; S2-C5-N12-C13 -29°; C5-N12-C13-C14 -174°; hydrogen bond N12-H···N8 1.93 Å | 0.055 |
| 4 | H25-N1-S2-O3 145°; N1-S2-C5-C6 121°; C5-C6-C7-N8 3°; S2-C5-N12-C13 -20°; C5-N12-C13-C14 -81°; hydrogen bond N12-H···N8 1.91 Å | 0.121 |
| 5 | H25-N1-S2-O3 -12°; N1-S2-C5-C6 -116°; C5-C6-C7-N8 -1°; S2-C5-N12-C13 9°; C5-N12-C13-C14 -168°; hydrogen bond N12-H···N8 1.90 Å | 0.168 |

NS(=O)(=O)/C(=C\c1nncs1)NC[C@@H]1CCCCc2occc2O1:

| conformer | shape | ΔE (eV) |
| --- | --- | --- |
| 1 | H25-N1-S2-O3 43°; N1-S2-C5-C6 -67°; C5-C6-C7-N8 36°; S2-C5-N12-C13 -158°; C5-N12-C13-C14 68°; hydrogen bond N1-H···N8 1.97 Å; hydrogen bond N12-H···O3 2.06 Å | 0.000 |
| 2 | H25-N1-S2-O3 170°; N1-S2-C5-C6 73°; C5-C6-C7-N8 -34°; S2-C5-N12-C13 173°; C5-N12-C13-C14 -71°; hydrogen bond N1-H···N8 2.03 Å; hydrogen bond N12-H···O3 2.09 Å | 0.141 |
| 3 | H25-N1-S2-O3 172°; N1-S2-C5-C6 -72°; C5-C6-C7-N8 32°; S2-C5-N12-C13 -173°; C5-N12-C13-C14 154°; hydrogen bond N1-H···N8 2.00 Å; hydrogen bond N12-H···O3 2.04 Å | 0.200 |
| 4 | H25-N1-S2-O3 35°; N1-S2-C5-C6 74°; C5-C6-C7-N8 -28°; S2-C5-N12-C13 -170°; C5-N12-C13-C14 74°; hydrogen bond N1-H···N8 2.05 Å; hydrogen bond N12-H···O4 2.07 Å | 0.251 |

N#CC[C@@H]1C=C1Oc1ccccc1:

| conformer | shape | ΔE (eV) |
| --- | --- | --- |
| 1 | C2-C3-C4-C5 -84°; C5-C6-O7-C8 -1°; C6-O7-C8-C9 -5° | 0.000 |
| 2 | C2-C3-C4-C5 153°; C5-C6-O7-C8 0°; C6-O7-C8-C9 -175° | 0.016 |
| 3 | C2-C3-C4-C5 160°; C5-C6-O7-C8 -179°; C6-O7-C8-C9 51° | 0.049 |

C=COC/C=C/CO:

| conformer | shape | ΔE (eV) |
| --- | --- | --- |
| 1 | C1-C2-O3-C4 1°; C2-O3-C4-C5 179°; O3-C4-C5-C6 125°; C5-C6-C7-O8 120°; C6-C7-O8-H18 -55° | 0.000 |
| 2 | C1-C2-O3-C4 1°; C2-O3-C4-C5 180°; O3-C4-C5-C6 2°; C5-C6-C7-O8 7°; C6-C7-O8-H18 64° | 0.013 |
| 3 | C1-C2-O3-C4 0°; C2-O3-C4-C5 77°; O3-C4-C5-C6 -133°; C5-C6-C7-O8 121°; C6-C7-O8-H18 -57° | 0.044 |
| 4 | C1-C2-O3-C4 -1°; C2-O3-C4-C5 80°; O3-C4-C5-C6 122°; C5-C6-C7-O8 120°; C6-C7-O8-H18 -56° | 0.045 |
| 5 | C1-C2-O3-C4 -6°; C2-O3-C4-C5 83°; O3-C4-C5-C6 4°; C5-C6-C7-O8 6°; C6-C7-O8-H18 63° | 0.047 |

O=CCNC(=O)CCO:

| conformer | shape | ΔE (eV) |
| --- | --- | --- |
| 1 | O1-C2-C3-N4 5°; C2-C3-N4-C5 75°; C3-N4-C5-O6 16°; N4-C5-C7-C8 85°; C5-C7-C8-O9 -63°; hydrogen bond O9-H···O1 2.00 Å | 0.000 |
| 2 | O1-C2-C3-N4 0°; C2-C3-N4-C5 179°; C3-N4-C5-O6 -1°; N4-C5-C7-C8 159°; C5-C7-C8-O9 65°; hydrogen bond O9-H···O6 2.03 Å | 0.007 |
| 3 | O1-C2-C3-N4 0°; C2-C3-N4-C5 -175°; C3-N4-C5-O6 -3°; N4-C5-C7-C8 167°; C5-C7-C8-O9 64°; hydrogen bond O9-H···O6 2.05 Å | 0.008 |
| 4 | O1-C2-C3-N4 0°; C2-C3-N4-C5 180°; C3-N4-C5-O6 -2°; N4-C5-C7-C8 34°; C5-C7-C8-O9 -71°; hydrogen bond N4-H···O9 2.04 Å | 0.095 |
| 5 | O1-C2-C3-N4 3°; C2-C3-N4-C5 87°; C3-N4-C5-O6 16°; N4-C5-C7-C8 60°; C5-C7-C8-O9 -75°; hydrogen bond N4-H···O9 2.04 Å | 0.100 |